Computed isomers of C13H13FN4O2S (gas phase, 298.15 K, machine-learned potential, ±0.3 kcal/mol)

isomer: ΔH relative to the lowest isomer listed (kcal/mol)
Fc1nnsc1/N=C/N1COC[C@H](Oc2ccccc2)C1: 0.0
Fc1nnsc1/N=C\N1COC[C@H](Oc2ccccc2)C1: 4.2